Electron affinities of radicals (calculated, gas phase, 298.15 K, from a machine-learned potential, ±2 kJ/mol):

radical: anion; electron affinity (kJ/mol)
CC(C)(F)[CH]S(C)(=O)=O: CC(C)(F)[CH-]S(C)(=O)=O; 243
[CH2]S(=O)(=O)CC(C)(C)F: [CH2-]S(=O)(=O)CC(C)(C)F; 238
[C]#CC1=CCCS1(=O)=O: [C-]#CC1=CCCS1(=O)=O; 354
C#CC1=CC[CH]S1(=O)=O: C#CC1=CC[CH-]S1(=O)=O; 197
CC1CN(C[O])CCO1: CC1CN(C[O-])CCO1; 210
[NH]C(=O)C1NC1Br: [NH-]C(=O)C1NC1Br; 343
NC(=O)[C]1NC1Br: NC(=O)[C-]1NC1Br; 198